**Isomers of C18H28N2OSSi, computed (isolated molecules, 298.15 K, from a machine-learned potential, ±0.04 eV)**

isomer: enthalpy above the lowest of these (eV)
- C[Si](C)(CNC(=O)[C@H]1CC[C@@H]2CNCS[C@H]2C1)c1ccccc1: 0.000
- CN(C)C[Si](C)(C)c1ccc(/C=C\NC(=O)[C@H]2CCSC2)cc1: 1.050